Enthalpies of isomers (computed, isolated molecules, 298.15 K)

C6H11NO2 (±0.008 eV)

isomer: relative enthalpy (eV)
- C=C(CN)CO/C=C\O: 0.000
- C=C(CN)CO/C=C/O: 0.322

C10H13N5O5S (±0.04 eV)

- O=C(O[C@]12C[C@@H]([N+](=O)[O-])OCC[C@@H]1CCN2)c1nnsn1: 0.000
- COc1c[nH]nc1S(=O)(=O)N[C@](C)(c1cc[nH]c1)[N+](=O)[O-]: 0.737

C13H13NO (±0.011 eV)

- N#Cc1ccc(/C(=C\CO)C2CC2)cc1: 0.000
- N#Cc1ccc(/C(=C/CO)C2CC2)cc1: 0.011

C12H16 (±0.01 eV)

- CC(C)[C@H]1C[C@@H]1c1ccccc1: 0.000
- CC(C)[C@H]1C[C@H]1c1ccccc1: 0.050

C14H25NO4S2 (±0.04 eV)

- CS[C@H]1CCCN[C@H]1OC(=O)[C@@H]1CC[C@@H](S(C)(=O)=O)CC1: 0.000
- CC(C)[C@H]1C[C@H](/C=N/O)[C@@H](O[C@@H]2CCSC2)[C@@H]1S(C)(=O)=O: 2.421

C15H13N3O4S (±0.04 eV)

- NS(=O)(=O)c1ccc(NC(=O)Nc2cccc3ccccc23)o1: 0.000
- O=S(=O)(c1ccc2nnccc2c1)c1ccnc(O)c1CCO: 1.469
- O=S(=O)(c1cccc2c1OCCCC2)c1ccnc2onnc12: 2.615
- Cc1ccc(/C=N/O)c(C(=O)[C@H]2O[C@H]2CC(=O)c2ncns2)c1: 2.982

C11H13NO2 (±0.03 eV)

- Cc1ccc([C@H](O)/C=C/C(N)=O)cc1: 0.000
- Cc1ccc(C(=O)/C=C\[C@H](N)O)cc1: 0.476
- N[C@H](O)/C=C\C(=O)Cc1ccccc1: 0.642
- CCC(=O)/C=C\[C@H](O)c1ccncc1: 0.882
- COC(C)(OC)c1ccc(C#N)cc1: 0.884
- C=C[C@H](O)CC(=O)Cc1ccncc1: 0.946

C17H21ClOS (±0.013 eV)

- O=C(c1ccc(Cl)cc1)[C@H]1CCC[C@@H]2CSC[C@H]2CC1: 0.000
- O=C(c1ccc(Cl)cc1)[C@H]1CCC[C@H]2CSC[C@H]2CC1: 0.021
- O=C(c1ccc(Cl)cc1)[C@H]1CCC[C@H]2CSC[C@@H]2CC1: 0.036
- O=C(c1ccc(Cl)cc1)[C@H]1CCC[C@@H]2CSC[C@@H]2CC1: 0.062